Computed conformers (isolated molecules, atoms numbered as in the SMILES, hydrogens last, ±0.1 kcal/mol)

CC[C@@H]1C[N@]1CCl:

| conformer | shape | relative energy (kcal/mol) |
| --- | --- | --- |
| 1 | C1-C2-C3-C4 -93°; C4-N5-C6-Cl7 -153° | 0.00 |
| 2 | C1-C2-C3-C4 156°; C4-N5-C6-Cl7 -166° | 0.30 |
| 3 | C1-C2-C3-C4 150°; C4-N5-C6-Cl7 85° | 0.47 |
| 4 | C1-C2-C3-C4 -95°; C4-N5-C6-Cl7 90° | 0.55 |

CS(=O)(=O)C(=O)/C=C/[C@@H](O)c1ccc(C#N)cc1:

| conformer | shape | relative energy (kcal/mol) |
| --- | --- | --- |
| 1 | C1-S2-C5-O6 2°; S2-C5-C7-C8 1°; C7-C8-C9-O10 -3°; C8-C9-O10-H25 177°; C8-C9-C11-C12 111° | 0.00 |
| 2 | C1-S2-C5-O6 1°; S2-C5-C7-C8 4°; C7-C8-C9-O10 -2°; C8-C9-O10-H25 172°; C8-C9-C11-C12 -61° | 0.05 |
| 3 | C1-S2-C5-O6 -1°; S2-C5-C7-C8 175°; C7-C8-C9-O10 -4°; C8-C9-O10-H25 178°; C8-C9-C11-C12 103° | 0.63 |
| 4 | C1-S2-C5-O6 1°; S2-C5-C7-C8 -179°; C7-C8-C9-O10 124°; C8-C9-O10-H25 -60°; C8-C9-C11-C12 70° | 1.07 |
| 5 | C1-S2-C5-O6 2°; S2-C5-C7-C8 6°; C7-C8-C9-O10 128°; C8-C9-O10-H25 -54°; C8-C9-C11-C12 88° | 1.11 |

CS(=O)(=O)C(=O)/C=C\[C@@H](O)c1ccc(C#N)cc1:

| conformer | shape | relative energy (kcal/mol) |
| --- | --- | --- |
| 1 | C1-S2-C5-O6 17°; S2-C5-C7-C8 -20°; C7-C8-C9-O10 105°; C8-C9-O10-H25 -77°; C8-C9-C11-C12 -115°; hydrogen bond O10-H···O4 2.04 Å | 0.00 |
| 2 | C1-S2-C5-O6 12°; S2-C5-C7-C8 94°; C7-C8-C9-O10 -13°; C8-C9-O10-H25 -70°; C8-C9-C11-C12 -76°; hydrogen bond O10-H···O4 1.89 Å | 0.18 |
| 3 | C1-S2-C5-O6 3°; S2-C5-C7-C8 -170°; C7-C8-C9-O10 147°; C8-C9-O10-H25 180°; C8-C9-C11-C12 104° | 0.27 |
| 4 | C1-S2-C5-O6 3°; S2-C5-C7-C8 -172°; C7-C8-C9-O10 149°; C8-C9-O10-H25 179°; C8-C9-C11-C12 -73° | 0.29 |
| 5 | C1-S2-C5-O6 6°; S2-C5-C7-C8 -158°; C7-C8-C9-O10 135°; C8-C9-O10-H25 -67°; C8-C9-C11-C12 83° | 0.33 |

CC(=O)NCP(C)(C)=O:

| conformer | shape | relative energy (kcal/mol) |
| --- | --- | --- |
| 1 | C1-C2-N4-C5 175°; C2-N4-C5-P6 -107°; N4-C5-P6-C7 -174° | 0.00 |
| 2 | C1-C2-N4-C5 172°; C2-N4-C5-P6 -102°; N4-C5-P6-C7 -175° | 0.02 |
| 3 | C1-C2-N4-C5 -177°; C2-N4-C5-P6 107°; N4-C5-P6-C7 175° | 0.03 |
| 4 | C1-C2-N4-C5 176°; C2-N4-C5-P6 95°; N4-C5-P6-C7 50° | 2.01 |